Bond dissociation enthalpies (computed, gas phase, 298.15 K, ±2 kJ/mol):

COC(=O)c1cccnc1C(F)(F)F

bond	radicals formed	bond dissociation enthalpy (kJ/mol)
C-O	[CH3] (methyl radical) + [O]C(=O)c1cccnc1C(F)(F)F	373.7
C-C	COC(=O)c1[c]nccc1 + F[C](F)F	413.9
C-O	C[O] (methoxy radical) + O=[C]c1cccnc1C(F)(F)F	416.9
C-H	[CH2]OC(=O)c1cccnc1C(F)(F)F + [H] (hydrogen atom)	417.9
C-C	CO[C]=O + FC(F)(F)c1[c]cccn1	429.6
C-H	COC(=O)c1cc[c]nc1C(F)(F)F + [H] (hydrogen atom)	453.5
C-H	COC(=O)c1c[c]cnc1C(F)(F)F + [H] (hydrogen atom)	477.5
C-H	COC(=O)c1[c]ccnc1C(F)(F)F + [H] (hydrogen atom)	478.5
C-F	COC(=O)c1cccnc1[C](F)F + [F] (fluorine atom)	495.5

COC(=O)c1cccnc1C1CC1

bond	radicals formed	bond dissociation enthalpy (kJ/mol)
C-O	[CH3] (methyl radical) + [O]C(=O)c1cccnc1C1CC1	361.3
C-O	C[O] (methoxy radical) + O=[C]c1cccnc1C1CC1	410.3
C-H	[CH2]OC(=O)c1cccnc1C1CC1 + [H] (hydrogen atom)	415.2
C-H	COC(=O)c1cccnc1[C]1CC1 + [H] (hydrogen atom)	423.5
C-C	CO[C]=O + [c]1cccnc1C1CC1	437.7
C-H	COC(=O)c1cc[c]nc1C1CC1 + [H] (hydrogen atom)	446.1
C-C	COC(=O)c1[c]nccc1 + [CH]1CC1	455.7
C-H	COC(=O)c1cccnc1C1[CH]C1 + [H] (hydrogen atom)	463.3
C-H	COC(=O)c1[c]ccnc1C1CC1 + [H] (hydrogen atom)	470.5
C-H	COC(=O)c1c[c]cnc1C1CC1 + [H] (hydrogen atom)	476.7